Computed conformers (isolated molecules, atoms numbered as in the SMILES, hydrogens last, ±0.004 eV)

NC[C@@H]1C[C@H]1/C=C\Br:

conformer: shape | ΔE (eV)
1: H9-N1-C2-C3 -180°; N1-C2-C3-C4 153°; C4-C5-C6-C7 -150° | 0.000
2: H9-N1-C2-C3 -54°; N1-C2-C3-C4 149°; C4-C5-C6-C7 -153° | 0.004
3: H9-N1-C2-C3 62°; N1-C2-C3-C4 -86°; C4-C5-C6-C7 -146° | 0.016
4: H9-N1-C2-C3 -64°; N1-C2-C3-C4 -83°; C4-C5-C6-C7 -148° | 0.018

NC(=O)[C@@H]1CN1:

1: H7-N1-C2-O3 -2°; N1-C2-C4-C5 -135°; hydrogen bond N6-H···O3 2.29 Å | 0.000
2: H7-N1-C2-O3 -168°; N1-C2-C4-C5 59° | 0.000
3: H7-N1-C2-O3 12°; N1-C2-C4-C5 38° | 0.229
4: H7-N1-C2-O3 -9°; N1-C2-C4-C5 73° | 0.248

O=C1OC[C@@H](C2CCC2)[C@H]1CF:

1: C4-C5-C6-C7 -64°; C5-C10-C11-F12 -65° | 0.000
2: C4-C5-C6-C7 -173°; C5-C10-C11-F12 56° | 0.018
3: C4-C5-C6-C7 44°; C5-C10-C11-F12 -63° | 0.023
4: C4-C5-C6-C7 -171°; C5-C10-C11-F12 57° | 0.053
5: C4-C5-C6-C7 -168°; C5-C10-C11-F12 -74° | 0.060

CCCc1ccc(Cl)cc1:

1: C1-C2-C3-C4 180°; C2-C3-C4-C5 -89° | 0.000
2: C1-C2-C3-C4 64°; C2-C3-C4-C5 74° | 0.002

C=CCOC(=O)[C@@H](N)C(=O)O:

1: C1-C2-C3-O4 -3°; C2-C3-O4-C5 -92°; C3-O4-C5-O6 -3°; O4-C5-C7-N8 152°; C5-C7-N8-H18 23°; hydrogen bond O11-H···N8 1.87 Å | 0.000
2: C1-C2-C3-O4 123°; C2-C3-O4-C5 179°; C3-O4-C5-O6 -5°; O4-C5-C7-N8 153°; C5-C7-N8-H18 -93°; hydrogen bond O11-H···N8 1.89 Å | 0.041

CO[C@@]1(C#N)C[C@@H](CCO)CCC[C@@H](S(=O)(=O)c2ccccc2)C1:

1: C1-O2-C3-C4 63°; C6-C7-C8-C9 -159°; C7-C8-C9-O10 54°; C8-C9-O10-H35 49°; C13-C14-S15-O16 54° | 0.000
2: C1-O2-C3-C4 51°; C6-C7-C8-C9 -71°; C7-C8-C9-O10 -65°; C8-C9-O10-H35 108°; C13-C14-S15-O16 167°; hydrogen bond O10-H···N5 2.18 Å | 0.032
3: C1-O2-C3-C4 59°; C6-C7-C8-C9 -55°; C7-C8-C9-O10 -54°; C8-C9-O10-H35 -67°; C13-C14-S15-O16 175° | 0.035
4: C1-O2-C3-C4 -61°; C6-C7-C8-C9 -66°; C7-C8-C9-O10 80°; C8-C9-O10-H35 176°; C13-C14-S15-O16 81° | 0.082
5: C1-O2-C3-C4 55°; C6-C7-C8-C9 -176°; C7-C8-C9-O10 50°; C8-C9-O10-H35 59°; C13-C14-S15-O16 53° | 0.096